# Calculated electron affinities of radicals (gas phase, 298.15 K, machine-learned potential, ±0.5 kcal/mol)

| radical | anion | electron affinity (kcal/mol) |
| --- | --- | --- |
| CN(C[CH]C#N)N=O | CN(C[CH-]C#N)N=O | 52.0 |
| CN(CCC[O])N=O | CN(CCC[O-])N=O | 58.4 |